Calculated positions (Å), relaxed molecules. Atoms in the order of the SMILES, hydrogens last

C=C(O)CCO:

Bonds of each atom but hydrogen, with their lengths:
C1: C2 1.334, H7 1.079, H8 1.077
C2: C1 1.334, O3 1.363, C4 1.500
O3: C2 1.363, H9 0.966
C4: C2 1.500, C5 1.518, H10 1.088, H11 1.094
C5: C4 1.518, O6 1.432, H12 1.091, H13 1.091
O6: C5 1.432, H14 0.958

Angles: C1–C2–O3 120°, C1–C2–C4 124°, O3–C2–C4 116°, C2–C4–C5 113°, C4–C5–O6 107°

C1: at (-0.206, -0.209, 2.232)
C2: at (-0.250, -0.479, 0.926)
O3: at (0.034, -1.734, 0.476)
C4: at (-0.629, 0.526, -0.121)
C5: at (0.423, 0.692, -1.203)
O6: at (0.452, -0.522, -1.961)
H7: at (0.066, -0.973, 2.943)
H8: at (-0.460, 0.776, 2.587)
H9: at (0.162, -1.688, -0.480)
H10: at (-0.802, 1.488, 0.358)
H11: at (-1.561, 0.218, -0.603)
H12: at (0.163, 1.529, -1.853)
H13: at (1.399, 0.881, -0.753)
H14: at (1.209, -0.507, -2.548)

OB(O)[C@@H](O)CS:

Bonds of each atom but hydrogen, with their lengths:
O1: B2 1.354, H8 0.962
B2: O1 1.354, O3 1.359, C4 1.589
O3: B2 1.359, H9 0.959
C4: B2 1.589, O5 1.435, C6 1.522, H10 1.096
O5: C4 1.435, H11 0.959
C6: C4 1.522, S7 1.812, H12 1.089, H13 1.091
S7: C6 1.812, H14 1.337

Angles: O1–B2–O3 121°, O1–B2–C4 121°, O3–B2–C4 118°, B2–C4–O5 107°, B2–C4–C6 112°, O5–C4–C6 112°, C4–C6–S7 113°

C4 [C@@H]: H10, O5, C6 clockwise seen from B2

O1: at (-1.904, 0.845, -0.863)
B2: at (-1.148, 0.534, 0.216)
O3: at (-1.286, 1.210, 1.387)
C4: at (-0.109, -0.667, 0.166)
O5: at (-0.106, -1.156, -1.183)
C6: at (1.283, -0.244, 0.612)
S7: at (1.937, 1.147, -0.348)
H8: at (-1.669, 0.276, -1.602)
H9: at (-1.929, 1.918, 1.317)
H10: at (-0.449, -1.461, 0.841)
H11: at (0.366, -1.990, -1.213)
H12: at (1.237, 0.109, 1.641)
H13: at (1.982, -1.081, 0.570)
H14: at (1.796, 0.563, -1.542)